Geometry (calculated, gas phase, Å, at the energy minimum):

32
C9H13N7O2S
C -0.051 -0.906 1.089
N -1.093 -2.302 -0.289
O -4.333 0.928 0.794
O -1.981 1.487 1.430
H -1.705 1.379 -1.134
H -3.343 0.986 -1.490
N 0.186 -2.456 -0.477
C 2.748 -0.774 -1.062
S -2.929 0.741 0.659
C -2.595 -0.993 1.085
C 2.021 2.935 -0.833
N -1.251 -1.362 0.658
C 0.866 -1.614 0.354
H -2.758 -2.078 2.790
C 0.786 0.728 -1.558
C 2.123 0.583 -1.166
H 2.468 3.881 -0.561
H 3.790 1.756 -0.473
H -3.266 -1.611 0.492
C 2.345 -1.466 0.258
H 3.834 -0.690 -1.112
N -2.540 0.833 -0.901
C 2.757 1.750 -0.794
H 0.040 -0.123 1.819
N 0.741 3.002 -1.176
N -2.860 -1.124 2.477
H -2.279 -0.511 3.032
H 2.417 -1.399 -1.892
N 0.124 1.877 -1.542
H 0.208 -0.130 -1.880
H 2.710 -0.882 1.103
H 2.818 -2.446 0.298

Structure: N[C@H](n1cc(CCc2ccnnc2)nn1)S(N)(=O)=O